# Conformers, calculated (isolated molecules, atoms numbered as in the SMILES, hydrogens last, from a machine-learned potential, ±0.004 eV)

## CS[C@@H]1CCC[C@H](F)[C@@H]2CCCCC[C@@]12B(O)O

| conformer | shape | relative energy (eV) |
| --- | --- | --- |
| 1 | C1-S2-C3-C4 -86°; C14-C15-B16-O17 -95°; C15-B16-O17-H41 -17°; C15-B16-O18-H42 -175° | 0.000 |
| 2 | C1-S2-C3-C4 58°; C14-C15-B16-O17 67°; C15-B16-O17-H41 -176°; C15-B16-O18-H42 -18° | 0.018 |
| 3 | C1-S2-C3-C4 -52°; C14-C15-B16-O17 -128°; C15-B16-O17-H41 -178°; C15-B16-O18-H42 11° | 0.190 |
| 4 | C1-S2-C3-C4 -91°; C14-C15-B16-O17 -59°; C15-B16-O17-H41 -179°; C15-B16-O18-H42 -175° | 0.242 |

## CS[C@@H]1CCC[C@H](NC(=O)c2ccccc2)[C@@H]2SCCC[C@H]21

| conformer | shape | relative energy (eV) |
| --- | --- | --- |
| 1 | C1-S2-C3-C4 -70°; C6-C7-N8-C9 77°; C7-N8-C9-O10 -1°; N8-C9-C11-C12 21°; C7 on C17 equatorial; C3 on C22 equatorial | 0.000 |
| 2 | C1-S2-C3-C4 56°; C6-C7-N8-C9 78°; C7-N8-C9-O10 -1°; N8-C9-C11-C12 -158°; C7 on C17 equatorial; C3 on C22 equatorial | 0.020 |
| 3 | C1-S2-C3-C4 -154°; C6-C7-N8-C9 74°; C7-N8-C9-O10 1°; N8-C9-C11-C12 162°; C7 on C17 equatorial; C3 on C22 equatorial | 0.032 |
| 4 | C1-S2-C3-C4 -156°; C6-C7-N8-C9 163°; C7-N8-C9-O10 -9°; N8-C9-C11-C12 23°; C7 on C17 equatorial; C3 on C22 equatorial | 0.080 |
| 5 | C1-S2-C3-C4 -71°; C6-C7-N8-C9 96°; C7-N8-C9-O10 5°; N8-C9-C11-C12 23° | 0.168 |

## CS[C@@H]1CCC[C@H](NC(=O)c2ccccc2)[C@H]2SCCC[C@@H]21

| conformer | shape | relative energy (eV) |
| --- | --- | --- |
| 1 | C1-S2-C3-C4 -73°; C6-C7-N8-C9 81°; C7-N8-C9-O10 -3°; N8-C9-C11-C12 -160°; C7 on C17 equatorial; C3 on C22 equatorial | 0.000 |
| 2 | C1-S2-C3-C4 -175°; C6-C7-N8-C9 134°; C7-N8-C9-O10 -7°; N8-C9-C11-C12 27°; C7 on C17 equatorial; C3 on C22 equatorial | 0.044 |
| 3 | C1-S2-C3-C4 43°; C6-C7-N8-C9 80°; C7-N8-C9-O10 -1°; N8-C9-C11-C12 158°; C7 on C17 equatorial; C3 on C22 equatorial | 0.073 |
| 4 | C1-S2-C3-C4 -78°; C6-C7-N8-C9 74°; C7-N8-C9-O10 -7°; N8-C9-C11-C12 20°; C7 on C17 equatorial; C3 on C22 equatorial | 0.100 |
| 5 | C1-S2-C3-C4 -76°; C6-C7-N8-C9 -66°; C7-N8-C9-O10 11°; N8-C9-C11-C12 34°; C7 on C17 equatorial; C3 on C22 equatorial | 0.116 |